# Conformers (computed, isolated molecules, atoms numbered as in the SMILES, hydrogens last, machine-learned potential, ±0.4 kJ/mol)

## CC1(C)CC[C@@H](NC(=O)[C@@H]2CC[C@H]3C[C@@H]([N+](=O)[O-])CN[C@@H]3N2)S1

conformer,shape,ΔE (kJ/mol)
1,C5-C6-N7-C8 -131°; C6-N7-C8-O9 10°; N7-C8-C10-C11 99°; C14-C15-N16-O17 52°; C8 on C10 equatorial; C14 on C13 equatorial; N20 on C21 equatorial; C12 on C13 equatorial; N16 on C15 equatorial; N22 on C21 equatorial,0.0
2,C5-C6-N7-C8 -146°; C6-N7-C8-O9 10°; N7-C8-C10-C11 101°; C14-C15-N16-O17 52°; C8 on C10 equatorial; C14 on C13 equatorial; N20 on C21 equatorial; C12 on C13 equatorial; N16 on C15 equatorial; N22 on C21 equatorial,1.3
3,C5-C6-N7-C8 -80°; C6-N7-C8-O9 4°; N7-C8-C10-C11 -103°; C14-C15-N16-O17 54°; C8 on C10 equatorial; C14 on C13 equatorial; N20 on C21 equatorial; C12 on C13 equatorial; N16 on C15 equatorial; N22 on C21 equatorial,5.9
4,C5-C6-N7-C8 -79°; C6-N7-C8-O9 4°; N7-C8-C10-C11 -16°; C14-C15-N16-O17 53°; C8 on C10 equatorial; C14 on C13 equatorial; N20 on C21 equatorial; C12 on C13 equatorial; N16 on C15 equatorial; N22 on C21 equatorial,6.3
5,C5-C6-N7-C8 -123°; C6-N7-C8-O9 7°; N7-C8-C10-C11 -20°; C14-C15-N16-O17 -130°; C8 on C10 equatorial; C14 on C13 equatorial; N20 on C21 equatorial; C12 on C13 equatorial; N16 on C15 equatorial; N22 on C21 equatorial,12.5

## CC1(C)CC[C@@H](NC(=O)[C@@H]2CC[C@H]3C[C@H]([N+](=O)[O-])CN[C@H]3N2)S1

conformer,shape,ΔE (kJ/mol)
1,C5-C6-N7-C8 -79°; C6-N7-C8-O9 4°; N7-C8-C10-C11 -93°; C14-C15-N16-O17 -57°; C8 on C10 equatorial; C14 on C13 equatorial; N20 on C21 axial; C12 on C13 axial; N16 on C15 equatorial; N22 on C21 equatorial,0.0
2,C5-C6-N7-C8 -82°; C6-N7-C8-O9 5°; N7-C8-C10-C11 -100°; C14-C15-N16-O17 -65°; C8 on C10 equatorial; C14 on C13 equatorial; N20 on C21 axial; C12 on C13 axial; N16 on C15 equatorial; N22 on C21 equatorial,0.1
3,C5-C6-N7-C8 -163°; C6-N7-C8-O9 13°; N7-C8-C10-C11 98°; C14-C15-N16-O17 116°; C8 on C10 equatorial; C14 on C13 equatorial; N20 on C21 axial; C12 on C13 axial; N16 on C15 equatorial; N22 on C21 equatorial,2.1
4,C5-C6-N7-C8 -137°; C6-N7-C8-O9 9°; N7-C8-C10-C11 99°; C14-C15-N16-O17 127°; C8 on C10 equatorial; C14 on C13 equatorial; N20 on C21 axial; C12 on C13 axial; N16 on C15 equatorial; N22 on C21 equatorial,2.4
5,C5-C6-N7-C8 50°; C6-N7-C8-O9 -9°; N7-C8-C10-C11 93°; C14-C15-N16-O17 -58°; C8 on C10 equatorial; C14 on C13 equatorial; N20 on C21 axial; C12 on C13 axial; N16 on C15 equatorial; N22 on C21 equatorial,11.2

## CC1(C)CC[C@@H](NC(=O)[C@H]2CC[C@@H]3C[C@@H]([N+](=O)[O-])CN[C@H]3N2)S1

conformer,shape,ΔE (kJ/mol)
1,C5-C6-N7-C8 -117°; C6-N7-C8-O9 2°; N7-C8-C10-C11 -98°; C14-C15-N16-O17 -59°; C8 on C10 equatorial; C14 on C13 equatorial; N20 on C21 equatorial; C12 on C13 equatorial; N16 on C15 axial; N22 on C21 equatorial,0.0
2,C5-C6-N7-C8 -88°; C6-N7-C8-O9 2°; N7-C8-C10-C11 -146°; C14-C15-N16-O17 -8°; C8 on C10 equatorial; C14 on C13 equatorial; N20 on C21 equatorial; C12 on C13 equatorial; N16 on C15 axial; N22 on C21 equatorial,5.7
3,C5-C6-N7-C8 -116°; C6-N7-C8-O9 3°; N7-C8-C10-C11 -96°; C14-C15-N16-O17 -8°; C8 on C10 equatorial; C14 on C13 equatorial; N20 on C21 equatorial; C12 on C13 equatorial; N16 on C15 axial; N22 on C21 equatorial,13.4
4,C5-C6-N7-C8 -129°; C6-N7-C8-O9 10°; N7-C8-C10-C11 95°; C14-C15-N16-O17 175°; C8 on C10 equatorial; C14 on C13 equatorial; N20 on C21 equatorial; C12 on C13 equatorial; N16 on C15 axial; N22 on C21 equatorial,13.9
5,C5-C6-N7-C8 -85°; C6-N7-C8-O9 6°; N7-C8-C10-C11 -150°; C14-C15-N16-O17 -137°,26.0